Computed conformers (isolated molecules, atoms numbered as in the SMILES, hydrogens last, ±0.4 kJ/mol):

**OCC[C@@]12CCCN[C@@H]1CSCC2**

{"conformer": "1", "shape": "H14-O1-C2-C3 59°; O1-C2-C3-C4 -66°; C2-C3-C4-C5 -59°; hydrogen bond O1-H···N8 1.84 Å", "delta_e_kj_per_mol": 0.0}
{"conformer": "2", "shape": "H14-O1-C2-C3 -72°; O1-C2-C3-C4 66°; C2-C3-C4-C5 -103°; hydrogen bond O1-H···N8 1.91 Å", "delta_e_kj_per_mol": 6.2}
{"conformer": "3", "shape": "H14-O1-C2-C3 -31°; O1-C2-C3-C4 81°; C2-C3-C4-C5 -150°; hydrogen bond O1-H···N8 1.95 Å", "delta_e_kj_per_mol": 6.7}
{"conformer": "4", "shape": "H14-O1-C2-C3 177°; O1-C2-C3-C4 62°; C2-C3-C4-C5 40°", "delta_e_kj_per_mol": 9.6}
{"conformer": "5", "shape": "H14-O1-C2-C3 177°; O1-C2-C3-C4 170°; C2-C3-C4-C5 44°", "delta_e_kj_per_mol": 11.7}

**O=C(/C=C/CO)Oc1ccccc1**

{"conformer": "1", "shape": "O1-C2-C3-C4 1°; C3-C4-C5-O6 4°; C4-C5-O6-H18 66°; O1-C2-O7-C8 0°; C2-O7-C8-C9 -109°", "delta_e_kj_per_mol": 0.0}
{"conformer": "2", "shape": "O1-C2-C3-C4 -1°; C3-C4-C5-O6 0°; C4-C5-O6-H18 -179°; O1-C2-O7-C8 -1°; C2-O7-C8-C9 107°", "delta_e_kj_per_mol": 0.6}
{"conformer": "3", "shape": "O1-C2-C3-C4 -179°; C3-C4-C5-O6 126°; C4-C5-O6-H18 -61°; O1-C2-O7-C8 1°; C2-O7-C8-C9 69°", "delta_e_kj_per_mol": 4.1}
{"conformer": "4", "shape": "O1-C2-C3-C4 1°; C3-C4-C5-O6 -131°; C4-C5-O6-H18 -171°; O1-C2-O7-C8 -1°; C2-O7-C8-C9 123°", "delta_e_kj_per_mol": 6.4}
{"conformer": "5", "shape": "O1-C2-C3-C4 2°; C3-C4-C5-O6 124°; C4-C5-O6-H18 68°; O1-C2-O7-C8 1°; C2-O7-C8-C9 65°", "delta_e_kj_per_mol": 6.6}

**O=C(/C=C\CO)Oc1ccccc1**

{"conformer": "1", "shape": "O1-C2-C3-C4 -11°; C3-C4-C5-O6 66°; C4-C5-O6-H18 -72°; O1-C2-O7-C8 -2°; C2-O7-C8-C9 -71°; hydrogen bond O6-H···O1 1.97 Å", "delta_e_kj_per_mol": 0.0}
{"conformer": "2", "shape": "O1-C2-C3-C4 11°; C3-C4-C5-O6 -68°; C4-C5-O6-H18 72°; O1-C2-O7-C8 1°; C2-O7-C8-C9 120°; hydrogen bond O6-H···O1 1.98 Å", "delta_e_kj_per_mol": 0.1}
{"conformer": "3", "shape": "O1-C2-C3-C4 -11°; C3-C4-C5-O6 67°; C4-C5-O6-H18 -72°; O1-C2-O7-C8 -1°; C2-O7-C8-C9 -92°; hydrogen bond O6-H···O1 1.97 Å", "delta_e_kj_per_mol": 0.3}
{"conformer": "4", "shape": "O1-C2-C3-C4 -2°; C3-C4-C5-O6 -178°; C4-C5-O6-H18 180°; O1-C2-O7-C8 -1°; C2-O7-C8-C9 115°", "delta_e_kj_per_mol": 3.7}
{"conformer": "5", "shape": "O1-C2-C3-C4 1°; C3-C4-C5-O6 179°; C4-C5-O6-H18 -179°; O1-C2-O7-C8 0°; C2-O7-C8-C9 -103°", "delta_e_kj_per_mol": 4.0}

**CC(=O)OOC(=O)CC(F)(F)F**

{"conformer": "1", "shape": "C1-C2-O4-O5 -178°; C2-O4-O5-C6 78°; O4-O5-C6-O7 3°; O5-C6-C8-C9 -154°; C6-C8-C9-F10 175°", "delta_e_kj_per_mol": 0.0}
{"conformer": "2", "shape": "C1-C2-O4-O5 -178°; C2-O4-O5-C6 79°; O4-O5-C6-O7 1°; O5-C6-C8-C9 -132°; C6-C8-C9-F10 175°", "delta_e_kj_per_mol": 0.3}
{"conformer": "3", "shape": "C1-C2-O4-O5 177°; C2-O4-O5-C6 81°; O4-O5-C6-O7 -1°; O5-C6-C8-C9 -107°; C6-C8-C9-F10 176°", "delta_e_kj_per_mol": 0.9}
{"conformer": "4", "shape": "C1-C2-O4-O5 -178°; C2-O4-O5-C6 78°; O4-O5-C6-O7 0°; O5-C6-C8-C9 97°; C6-C8-C9-F10 -63°", "delta_e_kj_per_mol": 2.6}
{"conformer": "5", "shape": "C1-C2-O4-O5 -2°; C2-O4-O5-C6 92°; O4-O5-C6-O7 -7°; O5-C6-C8-C9 88°; C6-C8-C9-F10 55°", "delta_e_kj_per_mol": 16.2}

17
CC(=O)OOC(=O)CC(F)(F)F conformer 1, 0.0 kJ/mol
C -2.0408 -0.2793 2.8661
C -1.2522 -0.7128 1.6708
O -1.6173 -1.3570 0.7387
O 0.0276 -0.2060 1.7994
O 0.8091 -0.5620 0.6581
C 0.4862 0.2466 -0.4038
O -0.2852 1.1487 -0.3669
C 1.2650 -0.2656 -1.5889
C 1.5283 0.8057 -2.6180
F 2.3066 0.3103 -3.5884
F 2.1679 1.8493 -2.0862
F 0.4141 1.2515 -3.1878
H -2.3933 0.7354 2.6913
H -2.8909 -0.9428 2.9779
H -1.4275 -0.2819 3.7624
H 2.2177 -0.6799 -1.2693
H 0.6847 -1.0603 -2.0554

17
CC(=O)OOC(=O)CC(F)(F)F conformer 2, 0.3 kJ/mol
C -0.6026 -1.1717 -3.2858
C -0.8475 -0.3940 -2.0311
O -1.8501 -0.3204 -1.3938
O 0.3322 0.2377 -1.6841
O 0.1597 0.9577 -0.4622
C 0.2140 0.0949 0.6026
O 0.4015 -1.0759 0.5269
C -0.0362 0.9086 1.8486
C 0.9821 0.6229 2.9259
F 0.7891 1.4491 3.9599
F 0.9058 -0.6210 3.3856
F 2.2267 0.8202 2.4809
H 0.1776 -0.7181 -3.8891
H -0.2873 -2.1739 -3.0010
H -1.5326 -1.2358 -3.8401
H -1.0219 0.6482 2.2291
H -0.0104 1.9716 1.6277

17
CC(=O)OOC(=O)CC(F)(F)F conformer 3, 0.9 kJ/mol
C -1.7244 1.8351 -2.5133
C -1.5218 1.0101 -1.2804
O -2.2352 0.1716 -0.8284
O -0.3304 1.4014 -0.6990
O -0.1322 0.6951 0.5270
C 0.3730 -0.5530 0.2728
O 0.6053 -0.9946 -0.8057
C 0.5678 -1.2444 1.6012
C 2.0318 -1.3483 1.9590
F 2.1699 -1.8899 3.1726
F 2.7082 -2.1047 1.0990
F 2.6120 -0.1448 1.9849
H -0.7790 2.0312 -3.0098
H -2.4022 1.3044 -3.1724
H -2.1706 2.7855 -2.2267
H 0.1641 -2.2500 1.5220
H 0.0637 -0.7047 2.3973

17
CC(=O)OOC(=O)CC(F)(F)F conformer 4, 2.6 kJ/mol
C 1.0819 2.9658 1.2114
C 0.4548 1.8648 0.4149
O 0.6819 1.5395 -0.7060
O -0.4646 1.2255 1.2308
O -1.0695 0.1365 0.5306
C -0.2204 -0.9376 0.5061
O 0.8605 -0.9703 1.0011
C -0.9058 -2.0551 -0.2426
C -0.4819 -2.1027 -1.6941
F -0.8278 -0.9962 -2.3477
F -1.0769 -3.1360 -2.3016
F 0.8332 -2.2615 -1.8223
H 1.8636 2.5340 1.8336
H 0.3529 3.4467 1.8569
H 1.5204 3.6810 0.5248
H -0.6171 -2.9946 0.2197
H -1.9855 -1.9397 -0.2156

**O=[N+]([O-])c1ccc([C@@H]2C=C2O)cc1**

{"conformer": "1", "shape": "O1-N2-C4-C5 -180°; C6-C7-C8-C9 -150°; C9-C10-O11-H18 -179°", "delta_e_kj_per_mol": 0.0}
{"conformer": "2", "shape": "O1-N2-C4-C5 179°; C6-C7-C8-C9 -149°; C9-C10-O11-H18 2°", "delta_e_kj_per_mol": 1.3}

**CN[C@@H](Cc1cccc(P(C)C)c1)[C@H](C)[C@@H]1CCCSC1**

{"conformer": "1", "shape": "C1-N2-C3-C4 -57°; N2-C3-C4-C5 -50°; C3-C4-C5-C6 -63°; C8-C9-P10-C11 52°; N2-C3-C14-C15 178°; C14 on C16 equatorial", "delta_e_kj_per_mol": 0.0}
{"conformer": "2", "shape": "C1-N2-C3-C4 -57°; N2-C3-C4-C5 -51°; C3-C4-C5-C6 115°; C8-C9-P10-C11 167°; N2-C3-C14-C15 179°; C14 on C16 equatorial", "delta_e_kj_per_mol": 0.4}
{"conformer": "3", "shape": "C1-N2-C3-C4 172°; N2-C3-C4-C5 62°; C3-C4-C5-C6 -78°; C8-C9-P10-C11 -8°; N2-C3-C14-C15 -51°; C14 on C16 equatorial", "delta_e_kj_per_mol": 2.6}
{"conformer": "4", "shape": "C1-N2-C3-C4 84°; N2-C3-C4-C5 -157°; C3-C4-C5-C6 -128°; C8-C9-P10-C11 55°; N2-C3-C14-C15 -158°; C14 on C16 equatorial", "delta_e_kj_per_mol": 3.3}
{"conformer": "5", "shape": "C1-N2-C3-C4 164°; N2-C3-C4-C5 -64°; C3-C4-C5-C6 106°; C8-C9-P10-C11 -173°; N2-C3-C14-C15 -61°", "delta_e_kj_per_mol": 10.1}